Calculated positions (Å), displacements from the relaxed shape (Å), forces (eV/Å, ±0.009) and work on the way back, half of force times distance (eV), distorted molecules. Atoms in the order of the SMILES, hydrogens last

COC(=O)CO/C=C/[N+](=O)[O-]:

atom,x (Å),y (Å),z (Å),dx (Å),dy (Å),dz (Å),Fx (eV/Å),Fy (eV/Å),Fz (eV/Å),work (eV)
C1,-2.99,0.83,0.66,0.00,0.00,0.00,-0.03,-0.02,0.01,0.00
O2,-2.18,0.09,-0.26,0.00,0.00,0.00,0.09,-0.08,-0.03,0.00
C3,-1.12,-0.51,0.29,0.00,0.00,0.00,0.01,0.05,0.11,0.00
O4,-0.81,-0.45,1.45,0.00,0.00,0.00,0.00,-0.03,-0.06,0.00
C5,-0.37,-1.29,-0.77,0.00,0.00,0.00,1.06,0.34,0.26,0.00
O6,0.92,-1.75,-0.27,0.08,0.07,0.01,-5.97,-4.29,-1.19,0.39
C7,1.84,-0.95,-0.10,0.00,0.00,0.00,3.93,3.54,0.68,0.00
C8,1.83,0.36,-0.35,0.00,0.00,0.00,0.48,0.58,0.04,0.00
N9,3.02,1.13,-0.10,0.00,0.00,0.00,-0.27,-0.14,-0.08,0.00
O10,2.95,2.33,-0.35,0.00,0.00,0.00,0.06,0.08,0.01,0.00
O11,4.02,0.56,0.32,0.00,0.00,0.00,0.07,0.02,0.02,0.00
H12,-3.38,0.16,1.43,0.00,0.00,0.00,0.00,0.00,0.00,0.00
H13,-3.80,1.24,0.07,0.00,0.00,0.00,0.00,0.00,0.00,0.00
H14,-2.41,1.61,1.13,0.00,0.00,0.00,0.02,0.02,0.01,0.00
H15,-0.98,-2.15,-1.06,0.00,0.00,0.00,0.37,-0.22,0.14,0.00
H16,-0.21,-0.67,-1.65,0.00,0.00,0.00,-0.01,-0.03,0.04,0.00
H17,2.74,-1.43,0.28,0.00,0.00,0.00,0.22,0.17,0.04,0.00
H18,1.01,0.96,-0.71,0.00,0.00,0.00,-0.02,0.00,0.00,0.00

Sum of the work: 0.39 eV. Energy above the relaxed shape: 0.36 eV

O=N[C@H](CC(F)F)c1ccc([N+](=O)[O-])cc1:

atom,x (Å),y (Å),z (Å),dx (Å),dy (Å),dz (Å),Fx (eV/Å),Fy (eV/Å),Fz (eV/Å),work (eV)
O1,-3.11,1.96,-0.12,-0.03,0.12,0.03,2.17,-1.34,2.11,0.08
N2,-2.42,1.41,0.76,0.00,0.05,0.02,-1.51,1.09,-1.65,-0.01
C3,-0.92,1.45,0.54,0.01,-0.04,0.01,-0.33,2.17,-0.27,0.05
C4,-0.56,2.32,-0.69,0.01,-0.05,-0.04,1.88,0.71,2.77,0.06
C5,0.94,2.53,-0.89,0.02,0.01,-0.11,-1.17,-3.00,6.28,0.37
F6,1.13,3.37,-1.74,-0.07,-0.02,0.05,1.11,4.47,-6.27,0.24
F7,1.52,3.18,0.27,0.07,0.13,-0.09,-0.82,-1.38,-0.15,0.11
C8,-0.43,0.09,0.41,-0.03,0.01,-0.02,-0.66,2.30,0.37,-0.02
C9,0.50,-0.38,1.28,-0.04,0.01,-0.06,4.53,-2.07,4.42,0.23
C10,1.00,-1.72,1.22,-0.04,-0.03,-0.01,0.40,3.23,0.52,0.06
C11,0.54,-2.35,0.04,-0.03,0.14,-0.17,10.76,-6.76,12.14,1.67
N12,1.05,-3.93,0.20,-0.03,-0.07,0.11,-4.62,3.07,-8.57,0.51
O13,1.88,-4.24,0.90,-0.01,-0.01,-0.03,3.83,-1.69,4.47,0.08
O14,0.65,-4.53,-0.84,-0.02,0.01,0.00,0.29,-0.49,1.75,0.01
C15,-0.35,-2.04,-0.67,0.02,0.01,0.04,-11.36,4.59,-11.77,0.33
C16,-0.89,-0.61,-0.59,-0.04,0.15,0.00,1.55,-6.99,-1.32,0.56
H17,-0.47,1.82,1.50,0.11,-0.11,0.03,-0.60,0.44,-0.76,0.07
H18,-0.97,2.07,-1.60,-0.01,0.11,-0.03,-0.95,-1.10,-1.58,0.03
H19,-0.83,3.32,-0.51,0.17,-0.05,0.01,-0.92,1.11,0.34,0.10
H20,1.47,1.62,-1.01,0.02,0.03,-0.02,0.85,-0.74,-0.23,0.00
H21,1.01,0.27,2.14,0.12,0.02,0.01,-1.67,-1.11,-1.96,0.12
H22,1.77,-2.12,2.00,0.01,-0.05,0.07,-1.71,0.62,-1.96,0.09
H23,-0.67,-2.74,-1.59,0.04,-0.03,-0.10,0.49,1.67,2.48,0.14
H24,-1.60,-0.44,-1.31,-0.01,-0.04,-0.01,-1.52,1.18,-1.17,0.01

Sum of the work: 4.89 eV. Energy above the relaxed shape: 4.70 eV

Oc1ccc(Cl)cc1:

atom,x (Å),y (Å),z (Å),dx (Å),dy (Å),dz (Å),Fx (eV/Å),Fy (eV/Å),Fz (eV/Å),work (eV)
O1,-0.82,-2.12,-1.13,-0.01,0.01,0.00,-1.49,0.14,0.60,-0.01
C2,-0.40,-0.98,-0.55,-0.02,0.01,-0.03,0.93,0.30,0.31,0.01
C3,0.92,-0.52,-0.70,0.00,0.00,-0.05,-0.69,2.42,1.79,0.04
C4,1.33,0.70,-0.03,0.02,0.05,-0.02,-2.04,-1.78,0.00,0.06
C5,0.38,1.36,0.78,-0.01,0.01,0.02,0.05,-1.23,-1.30,0.02
Cl6,0.90,2.78,1.55,0.04,-0.03,-0.01,-0.08,0.67,0.52,0.01
C7,-0.95,0.88,0.89,-0.03,0.00,0.00,1.83,0.61,0.16,0.03
C8,-1.31,-0.30,0.27,-0.01,-0.02,0.02,0.93,0.10,-0.89,0.01
H9,-0.15,-2.50,-1.66,-0.05,0.00,-0.02,1.06,-0.43,-0.73,0.02
H10,1.64,-1.05,-1.25,0.00,0.01,0.00,0.69,-0.70,-0.76,0.00
H11,2.34,1.03,-0.08,0.02,0.01,0.02,0.32,0.23,-0.11,0.00
H12,-1.63,1.43,1.49,-0.01,-0.01,0.00,-0.45,0.18,0.26,0.00
H13,-2.30,-0.64,0.33,0.01,0.02,-0.01,-1.06,-0.51,0.15,0.01

Sum of the work: 0.22 eV. Energy above the relaxed shape: 0.24 eV

CC(=O)N[C@H]1CC[C@H](N(C)C)C1:

atom,x (Å),y (Å),z (Å),dx (Å),dy (Å),dz (Å),Fx (eV/Å),Fy (eV/Å),Fz (eV/Å),work (eV)
C1,2.03,2.31,-2.98,0.00,0.00,0.04,-2.28,0.78,-5.28,0.11
C2,1.30,1.47,-2.11,0.01,0.06,-0.05,-1.95,-4.42,4.76,0.26
O3,1.81,0.45,-1.53,-0.01,0.02,0.03,-1.15,2.74,-1.95,0.00
N4,-0.03,1.81,-1.79,-0.03,0.05,0.00,3.02,0.30,-1.63,0.04
C5,-0.86,1.08,-0.95,0.01,0.10,-0.03,-2.44,-3.70,2.07,0.23
C6,-1.16,-0.47,-1.42,0.01,-0.04,0.02,0.30,2.08,-1.81,0.06
C7,-1.33,-1.25,-0.16,0.04,0.01,0.02,0.32,-1.15,-0.82,0.01
C8,-0.28,-0.66,0.77,0.02,0.06,0.01,-0.89,-1.94,-0.17,0.07
N9,-0.53,-1.05,2.12,0.00,0.01,-0.04,-0.43,0.08,2.61,0.05
C10,0.48,-0.53,3.08,-0.03,-0.04,0.07,1.33,2.97,-5.06,0.26
C11,-0.60,-2.48,2.38,-0.03,0.02,0.02,0.31,-0.14,-3.63,0.04
C12,-0.32,0.80,0.51,0.01,0.01,-0.01,0.51,3.04,0.10,-0.02
H13,2.97,2.46,-2.63,-0.04,-0.06,-0.02,2.86,0.87,1.24,0.10
H14,2.20,1.76,-4.01,0.04,-0.02,-0.05,-0.45,0.94,1.90,0.07
H15,1.44,3.24,-3.22,-0.07,-0.01,-0.01,1.04,-0.81,0.30,0.03
H16,-0.40,2.62,-2.20,-0.04,0.04,0.03,-0.35,0.89,-0.52,-0.02
H17,-1.87,1.57,-0.83,-0.07,0.02,0.04,1.35,-0.20,-0.51,0.06
H18,-0.28,-0.81,-1.98,0.02,-0.01,0.01,-0.15,0.13,0.05,0.00
H19,-2.03,-0.47,-2.13,-0.01,-0.03,-0.01,0.64,-0.20,0.71,0.00
H20,-2.30,-1.04,0.17,0.05,0.02,-0.09,-1.58,0.21,1.10,0.09
H21,-1.29,-2.35,-0.35,0.00,-0.02,0.02,0.25,1.08,0.33,0.01
H22,0.61,-1.13,0.45,-0.07,-0.02,0.02,1.62,-0.02,-0.50,0.06
H23,0.27,-0.77,4.04,-0.04,-0.01,0.00,-0.67,-0.74,2.75,-0.02
H24,1.50,-0.90,2.74,-0.01,-0.03,0.00,-0.84,0.40,0.71,0.00
H25,0.49,0.65,2.92,-0.03,0.06,-0.01,0.12,-2.41,0.65,0.08
H26,0.32,-3.02,2.09,-0.05,-0.04,0.06,0.26,0.11,-0.19,0.01
H27,-1.40,-2.99,1.83,-0.01,-0.05,0.03,0.09,0.47,0.10,0.01
H28,-0.73,-2.70,3.36,-0.02,0.01,-0.05,-0.55,-0.16,2.99,0.07
H29,0.68,1.32,0.59,0.03,0.07,-0.04,-1.04,-0.69,0.23,0.04
H30,-1.04,1.29,1.23,-0.03,0.05,-0.01,0.76,-0.51,-0.53,0.02

Sum of the work: 1.72 eV. Energy above the relaxed shape: 1.78 eV

C=C[C@H](N/C=C/CN)S(C)(=O)=O:

atom,x (Å),y (Å),z (Å),dx (Å),dy (Å),dz (Å),Fx (eV/Å),Fy (eV/Å),Fz (eV/Å),work (eV)
C1,-2.06,-1.28,0.96,-0.01,0.00,0.01,-1.22,-0.49,2.81,-0.02
C2,-1.62,-1.26,-0.23,-0.02,0.05,0.07,0.64,-3.24,-5.60,0.28
C3,-0.75,-0.26,-0.87,0.02,-0.05,0.04,-0.46,3.06,0.62,0.07
N4,-0.43,0.90,0.00,0.03,-0.02,0.08,-3.86,-0.73,-3.53,0.19
C5,0.52,0.82,0.90,-0.03,-0.03,0.03,3.76,0.98,3.42,0.02
C6,1.49,-0.12,1.10,0.07,0.04,0.05,-4.03,-2.44,-4.17,0.29
C7,2.56,-0.08,2.02,0.03,-0.01,-0.02,-0.74,2.72,2.60,0.05
N8,2.43,-1.15,2.94,-0.01,0.04,-0.04,-0.32,-1.44,3.26,0.09
S9,-1.64,0.51,-2.32,0.02,0.08,0.03,-0.33,-6.62,-2.63,0.31
C10,-0.45,1.34,-3.21,-0.02,-0.05,-0.03,0.63,3.04,0.98,0.10
O11,-2.08,-0.64,-3.17,-0.07,0.04,0.01,1.19,1.97,1.67,-0.01
O12,-2.67,1.34,-1.89,0.00,0.02,-0.03,-1.69,2.56,1.50,0.00
H13,-1.82,-0.45,1.61,0.02,0.01,0.00,-0.19,-0.16,0.42,0.00
H14,-2.63,-2.16,1.31,0.01,-0.06,-0.03,0.32,0.89,0.01,0.03
H15,-1.82,-2.17,-1.00,-0.01,-0.02,-0.04,0.32,2.04,1.97,0.06
H16,0.17,-0.61,-1.28,0.01,0.01,0.03,0.42,-0.59,-0.21,0.00
H17,-1.26,1.48,0.20,0.01,0.01,0.03,0.86,-0.51,-0.04,0.00
H18,0.54,1.78,1.46,-0.09,0.04,-0.01,0.41,-0.91,-0.01,0.04
H19,1.30,-1.18,0.48,-0.03,-0.10,-0.02,0.82,2.78,1.67,0.17
H20,2.48,0.92,2.57,-0.03,0.01,0.06,0.25,-0.65,-0.64,0.03
H21,3.49,-0.06,1.55,0.00,0.10,0.02,1.63,-0.45,-0.59,0.03
H22,3.22,-1.14,3.61,0.01,0.03,-0.03,-0.58,-0.14,-0.69,-0.01
H23,1.58,-1.08,3.60,-0.01,0.04,0.08,1.70,0.13,-1.88,0.08
H24,-0.11,2.14,-2.46,-0.07,0.01,0.03,0.09,-1.06,-1.23,0.03
H25,-0.98,1.91,-4.01,-0.03,0.04,0.00,0.47,-0.79,0.40,0.02
H26,0.36,0.69,-3.53,0.01,-0.04,0.02,-0.09,0.05,-0.12,0.00

Sum of the work: 1.86 eV. Energy above the relaxed shape: 1.90 eV